## Calculated heats of reaction (isolated molecules, 298.15 K, ±3 kJ/mol)

reaction: type; ΔH (kJ/mol)
Cc1ccc(CC(C#N)CC=O)cc1 + CN (methylamine) -> CN=CCC(C#N)Cc1ccc(C)cc1 + O (water): imine formation with methylamine; -23
Cc1ccc(CC(C#N)CC=O)cc1 + CO (methanol) -> COC(O)CC(C#N)Cc1ccc(C)cc1: addition of methanol to the carbonyl group; -52
Cc1ccc(CC(C#N)CC=O)cc1 + ClCl (chlorine) -> Cc1ccc(CC(Cl)(C#N)CC=O)cc1 + Cl (hydrogen chloride): chlorination of a saturated carbon; -101
Cc1ccc(CC(C#N)CC=O)cc1 + ClCl (chlorine) -> Cc1ccc(CC(C#N)CC=O)cc1Cl + Cl (hydrogen chloride): chlorination of the aromatic ring; -126
COC1CCC(CN)N1 + ClCl (chlorine) -> NCC1CCC(OCCl)N1 + Cl (hydrogen chloride): chlorination of a saturated carbon; -133
COC1CCC(CN)N1 + C (methane) -> CN (methylamine) + COC1CCC(C)N1: exchange of groups with methane; 23
COC1CCC(CN)N1 + ClCl (chlorine) -> COC1CCC(C(N)Cl)N1 + Cl (hydrogen chloride): chlorination of a saturated carbon; -148
COCC(=O)c1cccc(C(C)C)c1 + ClCl (chlorine) -> CC(C)c1cccc(C(=O)COCCl)c1 + Cl (hydrogen chloride): chlorination of a saturated carbon; -136
COCC(=O)c1cccc(C(C)C)c1 + O[N+](=O)[O-] (nitric acid) -> COCC(=O)c1ccc([N+](=O)[O-])c(C(C)C)c1 + O (water): nitration of the aromatic ring with nitric acid; -112
COCC(=O)c1cccc(C(C)C)c1 + [H][H] (hydrogen) -> COCC(O)c1cccc(C(C)C)c1: hydrogenation of the C=O bond; -68
COCC(=O)c1cccc(C(C)C)c1 + C#N (hydrogen cyanide) -> COCC(O)(C#N)c1cccc(C(C)C)c1: addition of hydrogen cyanide to the carbonyl group; -49
C=CCC(=CCC)C1CC1 + ClCl (chlorine) -> C=CCC(=CCC)C1CC1Cl + Cl (hydrogen chloride): chlorination of a saturated carbon; -119
C=CCC(=CCC)C1CC1 + Br (hydrogen bromide) -> CCC=C(CCCBr)C1CC1: addition of hydrogen bromide to the C=C bond; -74
C=CCC(=CCC)C1CC1 + C (methane) -> C=CCC=CCC + CC1CC1 (methylcyclopropane): exchange of groups with methane; 20
C=CCC(=CCC)C1CC1 + ClCl (chlorine) -> C=CCC(=CC(C)Cl)C1CC1 + Cl (hydrogen chloride): chlorination of a saturated carbon; -133
N#Cc1ccc(CC(=O)C=CF)cc1 + C (methane) -> CC(=O)C=CF + Cc1ccc(C#N)cc1: exchange of groups with methane; 5
N#Cc1ccc(CC(=O)C=CF)cc1 + Cl (hydrogen chloride) -> N#Cc1ccc(CC(=O)C(Cl)CF)cc1: addition of hydrogen chloride to the C=C bond; -43
N#Cc1ccc(CC(=O)C=CF)cc1 + Br (hydrogen bromide) -> N#Cc1ccc(CC(=O)C(Br)CF)cc1: addition of hydrogen bromide to the C=C bond; -56
N#Cc1ccc(CC(=O)C=CF)cc1 + C=CC=C (1,3-butadiene) -> N#Cc1ccc(CC(=O)C2CC=CCC2F)cc1: Diels-Alder reaction with 1,3-butadiene; -177
NC(=O)c1nnc[nH]1 + C (methane) -> Cc1nnc[nH]1 + NC=O (formamide): exchange of groups with methane; 44
NC(=O)c1nnc[nH]1 + O[N+](=O)[O-] (nitric acid) -> NC(=O)c1nnc([N+](=O)[O-])[nH]1 + O (water): nitration of the aromatic ring with nitric acid; -86
NC(=O)c1nnc[nH]1 + O (water) -> N (ammonia) + O=C(O)c1nnc[nH]1: hydrolysis of the C(=O)-N bond; 24
NC(=O)c1nnc[nH]1 + ClCl (chlorine) -> NC(=O)c1nnc(Cl)[nH]1 + Cl (hydrogen chloride): chlorination of the aromatic ring; -106
COC(=O)c1cncc(N)c1 + ClCl (chlorine) -> COC(=O)c1cc(N)cnc1Cl + Cl (hydrogen chloride): chlorination of the aromatic ring; -106
COC(=O)c1cncc(N)c1 + O (water) -> CO (methanol) + Nc1cncc(C(=O)O)c1: hydrolysis of the C(=O)-O bond; 21
COC(=O)c1cncc(N)c1 + ClCl (chlorine) -> COC(=O)c1cnc(Cl)c(N)c1 + Cl (hydrogen chloride): chlorination of the aromatic ring; -135
COC(=O)c1cncc(N)c1 + O[N+](=O)[O-] (nitric acid) -> COC(=O)c1cc(N)cnc1[N+](=O)[O-] + O (water): nitration of the aromatic ring with nitric acid; -102
OB(O)C1CCCC1COc1ccnnc1 + ClCl (chlorine) -> OB(O)C1CCCC1COc1cnnc(Cl)c1 + Cl (hydrogen chloride): chlorination of the aromatic ring; -123
OB(O)C1CCCC1COc1ccnnc1 + C (methane) -> CC1CCCC1B(O)O + COc1ccnnc1: exchange of groups with methane; 31
OB(O)C1CCCC1COc1ccnnc1 + ClCl (chlorine) -> OB(O)C1(Cl)CCCC1COc1ccnnc1 + Cl (hydrogen chloride): chlorination of a saturated carbon; -148
OB(O)C1CCCC1COc1ccnnc1 + O[N+](=O)[O-] (nitric acid) -> O=[N+]([O-])c1cnncc1OCC1CCCC1B(O)O + O (water): nitration of the aromatic ring with nitric acid; -95
C=CC1CCCC(OC(C)=O)C1 + Br (hydrogen bromide) -> CC(=O)OC1CCCC(C(C)Br)C1: addition of hydrogen bromide to the C=C bond; -79
C=CC1CCCC(OC(C)=O)C1 + C (methane) -> C=C (ethylene) + CC(=O)OC1CCCC(C)C1: exchange of groups with methane; 19
C=CC1CCCC(OC(C)=O)C1 + C=CC=C (1,3-butadiene) -> CC(=O)OC1CCCC(C2CC=CCC2)C1: Diels-Alder reaction with 1,3-butadiene; -161
C=CC1CCCC(OC(C)=O)C1 + O (water) -> CC(=O)OC1CCCC(C(C)O)C1: addition of water to the C=C bond; -49
CNC(=O)CCC(=O)O + O (water) -> CN (methylamine) + O=C(O)CCC(=O)O: hydrolysis of the C(=O)-N bond; 29
CNC(=O)CCC(=O)O + C (methane) -> CCCC(=O)O + CNC=O: exchange of groups with methane; 41
CNC(=O)CCC(=O)O + CO (methanol) -> CNC(=O)CCC(=O)OC + O (water): esterification with methanol; -21
CNC(=O)CCC(=O)O + C (methane) -> CCC(=O)O (propionic acid) + CNC(C)=O (N-methylacetamide): exchange of groups with methane; 16
CN(C[Si](C)(C)C)C(=O)CS + ClCl (chlorine) -> CN(C[Si](C)(C)CCl)C(=O)CS + Cl (hydrogen chloride): chlorination of a saturated carbon; -112
CN(C[Si](C)(C)C)C(=O)CS + O (water) -> CNC[Si](C)(C)C + O=C(O)CS: hydrolysis of the C(=O)-N bond; 36
CN(C[Si](C)(C)C)C(=O)CS + ClCl (chlorine) -> CN(C[Si](C)(C)C)C(=O)C(S)Cl + Cl (hydrogen chloride): chlorination of a saturated carbon; -112
CN(C[Si](C)(C)C)C(=O)CS + C (methane) -> CCS + CN(C=O)C[Si](C)(C)C: exchange of groups with methane; 23